Computed geometry (isolated molecules, Å, at the energy minimum)

20
C7H7F3O2S
H -0.78 -0.57 3.04
F -0.76 2.57 -3.31
H 1.07 2.58 0.40
O -0.19 0.95 0.39
H 1.56 1.24 -0.67
F -0.55 0.61 -2.42
H -1.20 -2.78 2.03
H -1.72 -0.40 1.54
F 1.19 1.72 -3.01
S 1.82 0.34 1.97
H -0.19 -2.58 -2.08
C -0.33 -2.35 0.17
C -0.03 1.84 -2.49
O -0.00 2.46 -1.29
C 0.29 0.25 1.41
C -0.75 -0.68 1.96
C 0.72 1.82 -0.28
H 0.52 -2.41 2.08
C -0.43 -2.14 1.61
C -0.25 -2.47 -1.03

Structure: C#CCCC(=S)OCOC(F)(F)F